# Conformers (calculated, isolated molecules, atoms numbered as in the SMILES, hydrogens last, ±0.1 kcal/mol)

## CC(=O)C(=O)c1nc(Br)no1

conformer: shape | energy above the lowest (kcal/mol)
1: C1-C2-C4-O5 37°; C2-C4-C6-N7 30° | 0.00
2: C1-C2-C4-O5 -22°; C2-C4-C6-N7 146° | 0.68

## NC(=O)[C@@H](N)c1ccnnc1S(N)(=O)=O

1: H16-N1-C2-O3 4°; N1-C2-C4-N5 175°; C2-C4-N5-H19 -10°; C2-C4-C6-C7 -76°; N10-C11-S12-N13 0°; hydrogen bond N1-H···O14 1.95 Å; hydrogen bond N5-H···O3 2.09 Å | 0.00
2: H16-N1-C2-O3 10°; N1-C2-C4-N5 31°; C2-C4-N5-H19 -166°; C2-C4-C6-C7 126°; N10-C11-S12-N13 -81°; hydrogen bond N5-H···O15 2.10 Å; hydrogen bond N13-H···O3 2.00 Å | 0.15
3: H16-N1-C2-O3 175°; N1-C2-C4-N5 169°; C2-C4-N5-H19 -1°; C2-C4-C6-C7 -75°; N10-C11-S12-N13 -110°; hydrogen bond N1-H···O14 1.96 Å; hydrogen bond N5-H···O3 2.09 Å | 5.76